# Bond lengths and angles, calculated (gas phase, atoms numbered as in the SMILES, hydrogens last)

## C[S@](=O)[C@H](CC=O)Cc1ccncc1

| bond | length (Å) |
| --- | --- |
| C1-S2 | 1.797 |
| S2=O3 | 1.486 |
| S2-C4 | 1.841 |
| C4-C5 | 1.521 |
| C5-C6 | 1.506 |
| C6=O7 | 1.207 |
| C4-C8 | 1.530 |
| C8-C9 | 1.502 |
| C9:C10 | 1.391 |
| C10:C11 | 1.391 |
| C11:N12 | 1.335 |
| N12:C13 | 1.337 |
| C13:C14 | 1.389 |
| C14:C9 | 1.393 |

| angle | value (degrees) |
| --- | --- |
| C1-S2-O3 | 107.5 |
| C1-S2-C4 | 98.7 |
| O3-S2-C4 | 107.1 |
| S2-C4-C5 | 107.6 |
| S2-C4-C8 | 111.2 |
| C5-C4-C8 | 110.8 |
| C4-C5-C6 | 112.8 |
| C5-C6-O7 | 124.2 |
| C4-C8-C9 | 114.3 |
| C8-C9-C10 | 121.8 |
| C8-C9-C14 | 120.8 |
| C10-C9-C14 | 117.5 |
| C9-C10-C11 | 119.0 |
| C10-C11-N12 | 123.9 |

## C[S@](=O)[C@@H](CC=O)Cc1ccncc1

| bond | length (Å) |
| --- | --- |
| C1-S2 | 1.793 |
| S2=O3 | 1.486 |
| S2-C4 | 1.825 |
| C4-C5 | 1.520 |
| C5-C6 | 1.502 |
| C6=O7 | 1.208 |
| C4-C8 | 1.532 |
| C8-C9 | 1.504 |
| C9:C10 | 1.394 |
| C10:C11 | 1.388 |
| C11:N12 | 1.337 |
| N12:C13 | 1.334 |
| C13:C14 | 1.391 |
| C14:C9 | 1.390 |

| angle | value (degrees) |
| --- | --- |
| C1-S2-O3 | 106.3 |
| C1-S2-C4 | 98.5 |
| O3-S2-C4 | 106.3 |
| S2-C4-C5 | 111.3 |
| S2-C4-C8 | 106.0 |
| C5-C4-C8 | 112.9 |
| C4-C5-C6 | 114.3 |
| C5-C6-O7 | 124.7 |
| C4-C8-C9 | 112.0 |
| C8-C9-C10 | 121.3 |
| C8-C9-C14 | 121.6 |
| C10-C9-C14 | 117.0 |
| C9-C10-C11 | 119.3 |
| C10-C11-N12 | 123.9 |